Geometry and vibrations (calculated, gas phase, Å, at the energy minimum)

**O=[N+]([O-])/C=C/Cc1ccc(F)cc1, C9H8FNO2**

21
O=[N+]([O-])/C=C/Cc1ccc(F)cc1 C9H8FNO2
C 0.1106 -0.0964 2.0808
N 0.3135 0.1429 3.5030
H -0.1179 -2.5033 -0.0029
O 0.8047 1.2267 3.7932
H 1.7440 -1.2083 -0.9953
C 0.4751 1.5337 -2.4727
H -1.5129 2.2872 -2.2672
H -0.6780 -1.9785 2.4094
H 0.4271 0.7356 1.4752
C 1.0252 -0.4474 -1.2698
C 1.4078 0.5696 -2.1370
H -1.7172 -1.8215 0.1086
C -0.4126 -1.2419 1.6617
F 0.8332 2.5173 -3.3118
H -2.1840 0.4611 -0.7155
O -0.0050 -0.7207 4.3071
C -0.6575 -1.5802 0.2219
C -0.8157 1.5157 -1.9772
H 2.4041 0.6206 -2.5495
C -0.2668 -0.5014 -0.7495
C -1.1777 0.4892 -1.1124

Harmonic vibrations (cm^-1): 29, 41, 46, 146, 147, 196, 212, 309, 337, 420, 424, 438, 496, 524, 592, 644, 677, 725, 742, 793, 833, 841, 848, 865, 936, 958, 978, 995, 1003, 1018, 1036, 1113, 1178, 1206, 1233, 1253, 1269, 1310, 1320, 1340, 1371, 1393, 1450, 1473, 1556, 1589, 1645, 1662, 1709, 3035, 3071, 3181, 3182, 3187, 3218, 3218, 3256
Zero-point energy: 98.2 kcal/mol
Entropy at 298.15 K (vibrations below 60 cm^-1 counted as 60): 445.4 J/(mol K)
Rotational constants (GHz): 1.630, 0.365, 0.334

**FC/C=C/COc1ccccc1, C10H11FO**

23
FC/C=C/COc1ccccc1 C10H11FO
H 3.7156 -2.6261 -1.7724
C -0.8864 1.9047 2.8635
H 2.6251 -3.9201 -1.2542
C -2.3437 2.3732 1.0176
H 0.6611 0.4547 2.4808
H 1.9589 -1.7091 -0.1602
C -0.5633 0.7771 0.7609
H -1.1921 -0.7446 -1.3232
C -1.9733 2.5993 2.3338
H -2.5192 3.3055 2.9416
H -3.1831 2.9052 0.5924
F 2.3580 -3.2304 -3.1168
C -1.6465 1.4643 0.2211
C 1.7677 -1.9640 -1.1948
C 2.6820 -2.9747 -1.7960
H 0.5810 -1.6482 -2.8858
C -0.1842 0.9997 2.0860
H -0.5850 2.0704 3.8883
C -0.1615 -0.3778 -1.2661
C 0.7663 -1.3884 -1.8513
O 0.1898 -0.1301 0.0793
H -0.1114 0.5512 -1.8443
H -1.9556 1.3084 -0.8004

Harmonic vibrations (cm^-1): 37, 52, 78, 100, 187, 209, 215, 234, 268, 420, 421, 492, 515, 604, 622, 702, 714, 734, 765, 831, 854, 898, 916, 977, 993, 997, 1006, 1017, 1048, 1049, 1056, 1102, 1129, 1136, 1171, 1196, 1271, 1278, 1284, 1294, 1324, 1333, 1360, 1415, 1433, 1492, 1510, 1510, 1536, 1637, 1653, 1746, 2996, 3030, 3044, 3086, 3182, 3184, 3186, 3191, 3204, 3212, 3223
Zero-point energy: 117.7 kcal/mol
Entropy at 298.15 K (vibrations below 60 cm^-1 counted as 60): 441.1 J/(mol K)
Rotational constants (GHz): 3.680, 0.325, 0.299

**CO[C@@H]1C[C@](C)(C(=O)O)c2c(c(C(=O)O)cc(C)c2B(O)O)S1, C14H17BO7S**

40
CO[C@@H]1C[C@](C)(C(=O)O)c2c(c(C(=O)O)cc(C)c2B(O)O)S1 C14H17BO7S
O 1.9926 -2.9215 2.0753
C -2.0831 -1.0014 1.7983
O 2.6482 -0.6898 2.1892
H 3.4547 -1.1199 2.4856
C 0.8935 0.4446 -1.9922
C -1.1483 0.3782 0.0354
H -5.4168 0.0908 0.8545
C 1.8307 1.6544 0.0472
H 0.5055 2.5599 -2.1557
O -3.8899 1.5488 0.1013
H 2.5783 2.0884 -0.6140
C -0.8310 -1.4918 2.1279
H 0.3904 -0.4728 -2.2993
O 2.2519 -1.9079 -0.6324
C 0.1245 -0.1627 0.3191
H 1.3468 -3.5208 1.7020
S -1.4457 1.6735 -1.1317
H -1.3373 2.4407 -5.1285
H -2.0910 2.7376 -3.5486
O 3.6210 -0.1601 -0.8351
H 1.0021 2.3533 0.1541
H 4.2251 -0.8989 -0.9834
C 0.2860 -1.0761 1.3807
C -0.0167 1.6051 -2.2726
B 1.6963 -1.6101 1.8541
C -0.7231 -2.4423 3.2949
C -3.6202 0.4736 0.5753
C -2.2560 -0.0687 0.7833
C 1.3099 0.3236 -0.5105
H 0.1460 -2.2343 3.9157
H -0.6474 -3.4801 2.9667
H -2.9497 -1.3210 2.3582
H -1.6107 -2.3647 3.9193
H -0.5379 3.5126 -3.9544
O -4.5837 -0.3724 1.0058
C -1.1424 2.6089 -4.0741
H 2.2774 1.4941 1.0251
C 2.4145 -0.7121 -0.6195
H 1.7802 0.5691 -2.6165
O -0.4446 1.4723 -3.6003

Harmonic vibrations (cm^-1): 28, 40, 55, 73, 81, 99, 104, 117, 133, 153, 165, 171, 172, 182, 205, 230, 239, 251, 261, 277, 287, 293, 315, 342, 347, 367, 387, 422, 439, 456, 467, 488, 522, 532, 551, 572, 590, 598, 619, 627, 637, 660, 674, 684, 694, 754, 772, 798, 805, 815, 905, 920, 954, 978, 981, 998, 1013, 1036, 1040, 1060, 1093, 1109, 1123, 1137, 1155, 1173, 1182, 1188, 1218, 1229, 1233, 1245, 1278, 1303, 1335, 1347, 1355, 1380, 1387, 1392, 1405, 1419, 1422, 1425, 1467, 1479, 1491, 1497, 1500, 1504, 1506, 1517, 1518, 1573, 1631, 1790, 1791, 3006, 3016, 3037, 3047, 3050, 3073, 3104, 3105, 3127, 3131, 3150, 3150, 3206, 3766, 3777, 3836, 3893
Zero-point energy: 194.0 kcal/mol
Entropy at 298.15 K (vibrations below 60 cm^-1 counted as 60): 655.5 J/(mol K)
Rotational constants (GHz): 0.300, 0.240, 0.146

**C(=N/c1cccc2ncncc12)/c1ccncn1, C13H9N5**

27
C(=N/c1cccc2ncncc12)/c1ccncn1 C13H9N5
H 0.2533 -2.3421 -0.9621
C 2.0300 -1.6727 0.0850
H 0.2230 2.3977 -1.8714
C -1.6664 -0.1479 0.9785
C 0.8681 -1.4932 -0.6966
C -1.7876 -0.2437 -1.5635
C 1.3393 0.8719 -0.8118
H -1.8797 -0.2005 3.1192
N 3.2753 1.7402 0.3350
H 3.7121 -0.7328 1.0422
N -3.3734 -1.3383 -0.1816
C -2.2771 -0.5222 2.1656
C 0.5110 -0.2381 -1.1311
C 1.0781 2.1938 -1.2381
H 3.5329 3.7565 0.1529
H 2.2864 -2.6701 0.4132
H -2.5867 -0.1667 -2.2955
N -0.5992 -0.0360 -1.9699
H -0.7808 0.4682 0.9756
C 2.8257 -0.6126 0.4376
C -3.8547 -1.6579 1.0184
N -3.3692 -1.2884 2.2028
C 2.9127 2.9134 -0.1203
N 1.8430 3.2084 -0.9069
C 2.4864 0.6839 -0.0110
C -2.2608 -0.5945 -0.1972
H -4.7417 -2.2763 1.0311

Harmonic vibrations (cm^-1): 23, 33, 56, 112, 133, 176, 182, 243, 283, 359, 382, 406, 455, 469, 480, 491, 524, 565, 589, 623, 663, 683, 721, 753, 770, 786, 827, 841, 851, 884, 901, 914, 952, 965, 984, 998, 1005, 1013, 1022, 1029, 1080, 1100, 1127, 1171, 1184, 1199, 1225, 1260, 1276, 1281, 1322, 1334, 1398, 1404, 1408, 1421, 1440, 1482, 1500, 1517, 1598, 1612, 1619, 1623, 1655, 1702, 3139, 3172, 3185, 3188, 3191, 3197, 3200, 3218, 3221
Zero-point energy: 126.9 kcal/mol
Entropy at 298.15 K (vibrations below 60 cm^-1 counted as 60): 480.0 J/(mol K)
Rotational constants (GHz): 0.878, 0.269, 0.260